# Bonds broken and formed, computed (gas phase, 298.15 K, bond dissociation enthalpies in kJ/mol, ±2 kJ/mol)

NC(=O)N1C=CCC1 + Cl -> NC(=O)Cl + C1=CNCC1: ΔH 55.6 kJ/mol
  broken: C-N in NC(=O)N1C=CCC1 312.5, Cl-H in Cl 431.1
  formed: C-Cl in NC(=O)Cl 353.2, N-H in C1=CNCC1 334.8

O=C(O)CN1C=CCC1 + F -> O=C(O)CF + C1=CNCC1: ΔH 53.6 kJ/mol
  broken: C-N in O=C(O)CN1C=CCC1 253.3, F-H in F 570.3
  formed: C-F in O=C(O)CF 435.2, N-H in C1=CNCC1 334.8

OB(O)N1C=CCC1 + CCl -> C + OB(O)N1C=CCC1Cl: ΔH -45.3 kJ/mol
  broken: H-C in OB(O)N1C=CCC1 374.0, C-Cl in CCl 349.7
  formed: H-C in C 438.0, C-Cl in OB(O)N1C=CCC1Cl 331.0